**Bond strengths (computed, isolated molecules, 298.15 K, machine-learned potential, ±1.9 kJ/mol)**

NC1CCCOC1:

bond	radicals formed	bond dissociation enthalpy (kJ/mol)
C-N	amino radical, [NH2] + [CH]1CCCOC1	367
N-H	[NH]C1CCCOC1 + hydrogen atom, [H]	421
C-H	N[C]1CCCOC1 + hydrogen atom, [H]	390
C-H	NC1[CH]CCOC1 + hydrogen atom, [H]	416
C-H	NC1C[CH]COC1 + hydrogen atom, [H]	419
C-H	NC1CC[CH]OC1 + hydrogen atom, [H]	404
C-H	NC1[CH]OCCC1 + hydrogen atom, [H]	403

NC1CCCSCC1:

bond	radicals formed	bond dissociation enthalpy (kJ/mol)
C-N	amino radical, [NH2] + [CH]1CCCSCC1	349
N-H	[NH]C1CCCSCC1 + hydrogen atom, [H]	417
C-H	N[C]1CCCSCC1 + hydrogen atom, [H]	374
C-H	NC1[CH]CCSCC1 + hydrogen atom, [H]	404
C-H	NC1C[CH]CSCC1 + hydrogen atom, [H]	407
C-H	NC1CC[CH]SCC1 + hydrogen atom, [H]	381
C-H	NC1C[CH]SCCC1 + hydrogen atom, [H]	395
C-H	NC1[CH]CSCCC1 + hydrogen atom, [H]	404

NC1CCN1CCO:

bond	radicals formed	bond dissociation enthalpy (kJ/mol)
C-N	amino radical, [NH2] + OCCN1[CH]CC1	382
C-N	NC1CC[N]1 + [CH2]CO	362
C-C	[CH2]N1CCC1N + [CH2]O	348
C-O	[CH2]CN1CCC1N + hydroxyl radical, [OH]	409
N-H	[NH]C1CCN1CCO + hydrogen atom, [H]	431
C-H	N[C]1CCN1CCO + hydrogen atom, [H]	396
C-H	NC1[CH]CN1CCO + hydrogen atom, [H]	432
C-H	NC1C[CH]N1CCO + hydrogen atom, [H]	397
C-H	NC1CCN1[CH]CO + hydrogen atom, [H]	395
C-H	NC1CCN1C[CH]O + hydrogen atom, [H]	398
O-H	NC1CCN1CC[O] + hydrogen atom, [H]	450

NC1CCNCNC1:

bond	radicals formed	bond dissociation enthalpy (kJ/mol)
C-N	amino radical, [NH2] + [CH]1CCNCNC1	352
N-H	[NH]C1CCNCNC1 + hydrogen atom, [H]	422
C-H	N[C]1CCNCNC1 + hydrogen atom, [H]	378
C-H	NC1[CH]CNCNC1 + hydrogen atom, [H]	409
C-H	NC1C[CH]NCNC1 + hydrogen atom, [H]	376
N-H	NC1CC[N]CNC1 + hydrogen atom, [H]	396
C-H	NC1CCN[CH]NC1 + hydrogen atom, [H]	385
N-H	NC1CCNC[N]C1 + hydrogen atom, [H]	397
C-H	NC1[CH]NCNCC1 + hydrogen atom, [H]	385

NC1CCOCN1:

bond	radicals formed	bond dissociation enthalpy (kJ/mol)
C-N	amino radical, [NH2] + [CH]1CCOCN1	361
N-H	[NH]C1CCOCN1 + hydrogen atom, [H]	428
C-H	N[C]1CCOCN1 + hydrogen atom, [H]	381
C-H	NC1[CH]COCN1 + hydrogen atom, [H]	425
C-H	NC1C[CH]OCN1 + hydrogen atom, [H]	413
C-H	NC1CCO[CH]N1 + hydrogen atom, [H]	401
N-H	NC1CCOC[N]1 + hydrogen atom, [H]	413

NC1CCSC1:

bond	radicals formed	bond dissociation enthalpy (kJ/mol)
C-N	amino radical, [NH2] + [CH]1CCSC1	359
N-H	[NH]C1CCSC1 + hydrogen atom, [H]	422
C-H	N[C]1CCSC1 + hydrogen atom, [H]	387
C-H	NC1[CH]CSC1 + hydrogen atom, [H]	412
C-H	NC1C[CH]SC1 + hydrogen atom, [H]	381
C-H	NC1[CH]SCC1 + hydrogen atom, [H]	382